Electron affinities of radicals (computed, gas phase, 298.15 K, machine-learned potential, ±2 kJ/mol):

radical,anion,electron affinity (kJ/mol)
N#CC([NH])(CCc1ccccc1)c1ccncc1,N#CC([NH-])(CCc1ccccc1)c1ccncc1,216.9
N#CC([NH])(CCO)C1CO1,N#CC([NH-])(CCO)C1CO1,238.6
N#CC([NH])(CCF)C(F)F,N#CC([NH-])(CCF)C(F)F,239.2
N#CC([NH])(CCO)Cc1ccncc1,N#CC([NH-])(CCO)Cc1ccncc1,240.4
N#CC([NH])(CCl)C(F)F,N#CC([NH-])(CCl)C(F)F,247.9
N#CC(N)(CC[O])C1CO1,N#CC(N)(CC[O-])C1CO1,263.5
N#CC(N)(CC[O])Cc1ccncc1,N#CC(N)(CC[O-])Cc1ccncc1,266.9